# Vibrations (computed, gas phase, harmonic)

## CC(C)[C@H]1C(=O)NC(=O)[C@H]1C1CCC1, C11H17NO2

Vibrational wavenumbers, cm⁻¹: 52, 76, 106, 107, 124, 148, 172, 194, 241, 272, 285, 308, 316, 360, 416, 425, 471, 557, 613, 639, 648, 681, 743, 748, 783, 791, 844, 884, 913, 928, 934, 940, 958, 965, 980, 1000, 1047, 1090, 1108, 1116, 1150, 1177, 1205, 1213, 1219, 1236, 1256, 1261, 1263, 1274, 1279, 1291, 1312, 1322, 1357, 1367, 1372, 1380, 1409, 1417, 1430, 1482, 1491, 1496, 1503, 1515, 1518, 1519, 1792, 1834, 3005, 3032, 3036, 3047, 3052, 3060, 3070, 3072, 3085, 3106, 3109, 3109, 3115, 3124, 3128, 3142, 3622
Zero-point energy: 169.0 kcal/mol
Entropy at 298.15 K (vibrations below 60 cm^-1 counted as 60): 482.0 J/(mol K)
Rotational constants (GHz): 1.021, 0.552, 0.423

## CC(C)[C@H]1C(=O)NC(=O)[C@@H]1CF, C8H12FNO2

Vibrational wavenumbers, cm⁻¹: 31, 84, 98, 133, 141, 161, 228, 237, 258, 266, 308, 386, 416, 485, 556, 574, 611, 630, 666, 693, 766, 840, 872, 918, 936, 937, 981, 1017, 1023, 1079, 1118, 1142, 1180, 1205, 1216, 1242, 1263, 1288, 1338, 1348, 1362, 1370, 1378, 1395, 1411, 1424, 1429, 1492, 1505, 1511, 1516, 1518, 1801, 1844, 3027, 3033, 3053, 3062, 3066, 3075, 3099, 3107, 3116, 3119, 3133, 3621
Zero-point energy: 124.6 kcal/mol
Entropy at 298.15 K (vibrations below 60 cm^-1 counted as 60): 449.3 J/(mol K)
Rotational constants (GHz): 1.129, 0.827, 0.650

## CC(C)[C@H]1C(=O)NC(=O)[C@H]1F, C7H10FNO2

Vibrational wavenumbers, cm⁻¹: 54, 94, 141, 174, 195, 239, 271, 276, 308, 364, 396, 457, 478, 552, 627, 642, 674, 739, 765, 805, 889, 917, 939, 965, 983, 1063, 1117, 1153, 1165, 1208, 1218, 1264, 1286, 1326, 1346, 1368, 1372, 1385, 1399, 1415, 1432, 1496, 1503, 1517, 1521, 1809, 1857, 3033, 3039, 3064, 3067, 3097, 3109, 3114, 3122, 3128, 3618
Zero-point energy: 106.6 kcal/mol
Entropy at 298.15 K (vibrations below 60 cm^-1 counted as 60): 417.9 J/(mol K)
Rotational constants (GHz): 1.575, 1.031, 0.779

## CC(C)[C@H]1C(=O)NC(=O)[C@@H]1F, C7H10FNO2

Vibrational wavenumbers, cm⁻¹: 37, 76, 131, 150, 185, 230, 252, 278, 302, 350, 385, 447, 527, 541, 612, 629, 668, 676, 745, 858, 907, 935, 939, 983, 1005, 1038, 1117, 1138, 1181, 1195, 1220, 1263, 1266, 1335, 1353, 1367, 1373, 1377, 1411, 1414, 1432, 1493, 1505, 1514, 1519, 1813, 1858, 3033, 3034, 3047, 3058, 3083, 3105, 3110, 3120, 3122, 3616
Zero-point energy: 106.3 kcal/mol
Entropy at 298.15 K (vibrations below 60 cm^-1 counted as 60): 424.1 J/(mol K)
Rotational constants (GHz): 1.463, 0.995, 0.705

## CC(C)[C@H]1C(=O)NC(=O)[C@H]1[Si](C)(C)C, C10H19NO2Si

Vibrational wavenumbers, cm⁻¹: 50, 56, 95, 115, 126, 135, 150, 160, 164, 187, 198, 203, 219, 224, 241, 243, 292, 309, 344, 375, 416, 461, 515, 592, 634, 636, 649, 685, 697, 704, 716, 735, 747, 777, 787, 837, 866, 871, 878, 892, 932, 956, 970, 980, 1090, 1105, 1137, 1167, 1205, 1215, 1239, 1271, 1290, 1292, 1299, 1311, 1354, 1364, 1372, 1376, 1412, 1428, 1456, 1461, 1463, 1469, 1472, 1480, 1497, 1503, 1516, 1520, 1783, 1824, 2988, 3027, 3028, 3030, 3035, 3037, 3048, 3087, 3104, 3106, 3108, 3109, 3110, 3116, 3120, 3126, 3127, 3129, 3623
Zero-point energy: 174.8 kcal/mol
Entropy at 298.15 K (vibrations below 60 cm^-1 counted as 60): 545.1 J/(mol K)
Rotational constants (GHz): 0.856, 0.506, 0.401

## CC(C)[C@H]1C(=O)NC(=O)[C@@H]1[Si](C)(C)C, C10H19NO2Si

Vibrational wavenumbers, cm⁻¹: 35, 44, 84, 101, 108, 141, 150, 152, 164, 172, 181, 186, 203, 222, 232, 250, 258, 292, 308, 388, 431, 490, 571, 598, 623, 634, 649, 679, 683, 700, 707, 724, 748, 771, 820, 848, 869, 872, 884, 899, 935, 952, 981, 992, 1025, 1099, 1136, 1162, 1199, 1208, 1243, 1286, 1293, 1294, 1300, 1316, 1356, 1367, 1374, 1388, 1412, 1428, 1456, 1457, 1460, 1468, 1471, 1476, 1492, 1503, 1513, 1516, 1783, 1826, 3025, 3027, 3030, 3030, 3033, 3042, 3050, 3074, 3102, 3107, 3108, 3108, 3110, 3111, 3113, 3114, 3116, 3127, 3623
Zero-point energy: 174.5 kcal/mol
Entropy at 298.15 K (vibrations below 60 cm^-1 counted as 60): 552.3 J/(mol K)
Rotational constants (GHz): 0.775, 0.512, 0.427